**Calculated conformers (gas phase, atoms numbered as in the SMILES, hydrogens last, ±0.1 kcal/mol)**

NC(=O)[C@H]1C[C@@H]1/C=C\C1CC1

conformer,shape,relative energy (kcal/mol)
1,H12-N1-C2-O3 -6°; N1-C2-C4-C5 151°; C5-C6-C7-C8 152°; C7-C8-C9-C10 -146°,0.00
2,H12-N1-C2-O3 9°; N1-C2-C4-C5 151°; C5-C6-C7-C8 -130°; C7-C8-C9-C10 -151°,1.07
3,H12-N1-C2-O3 175°; N1-C2-C4-C5 146°; C5-C6-C7-C8 51°; C7-C8-C9-C10 150°,1.38
4,H12-N1-C2-O3 9°; N1-C2-C4-C5 144°; C5-C6-C7-C8 -121°; C7-C8-C9-C10 -40°,2.94

NC(=O)[C@H]1C[C@H]1/C=C/OC(F)(F)F

conformer,shape,relative energy (kcal/mol)
1,H14-N1-C2-O3 -169°; N1-C2-C4-C5 162°; C5-C6-C7-C8 -148°; C7-C8-O9-C10 156°; C8-O9-C10-F11 -180°,0.00
2,H14-N1-C2-O3 -168°; N1-C2-C4-C5 174°; C5-C6-C7-C8 4°; C7-C8-O9-C10 -156°; C8-O9-C10-F11 -59°,1.80
3,H14-N1-C2-O3 -170°; N1-C2-C4-C5 19°; C5-C6-C7-C8 116°; C7-C8-O9-C10 172°; C8-O9-C10-F11 61°,3.77
4,H14-N1-C2-O3 -166°; N1-C2-C4-C5 23°; C5-C6-C7-C8 -32°; C7-C8-O9-C10 -172°; C8-O9-C10-F11 -62°,4.10